**Wheel of single atoms of H, Na and O, Na9H9O9, computed**

Start (Å):
O 5.53 0.02 -0.02
H 5.04 1.81 -0.06
Na 4.27 3.34 -0.01
O 2.75 4.76 0.14
H 0.95 5.34 0.01
Na -0.90 5.34 0.05
O -2.76 4.84 0.07
H -4.26 3.54 -0.06
Na -5.09 1.69 -0.09
O -5.60 -0.02 -0.21
H -5.00 -1.94 0.10
Na -4.20 -3.48 -0.01
O -2.84 -4.77 -0.06
H -0.96 -5.26 0.02
Na 0.96 -5.20 -0.06
O 2.81 -4.85 0.01
H 4.14 -3.46 -0.00
Na 5.00 -1.79 0.12
O -3.72 0.01 0.02
H -1.76 -0.05 0.09
Na 0.00 0.02 0.01
O 1.96 0.05 -0.04
H 3.76 0.00 0.03
Na 0.01 -3.72 0.03
O 0.09 -1.86 -0.08
H -0.08 1.98 -0.05
Na -0.00 3.61 -0.02

Relaxed: Na9H9O9
Energy released: 1339 kcal/mol, ±2%

Relaxed positions (Å):
O 4.41 1.42 -1.07
H 5.11 1.69 -1.66
Na 2.81 2.50 -0.08
O 1.61 4.30 0.49
H 2.03 4.58 1.30
Na 0.59 5.88 -0.61
O -1.37 5.29 -0.25
H -2.27 5.54 -0.43
Na -2.82 -0.14 -0.34
O -4.31 -1.67 -0.41
H -5.26 -1.64 -0.47
Na -2.86 -3.20 -0.20
O -1.68 -4.91 0.64
H -2.24 -5.33 1.29
Na -0.04 -6.17 -0.06
O 1.55 -4.81 0.11
H 2.49 -4.84 -0.05
Na 3.86 -0.29 -0.01
O -1.48 1.66 -0.14
H -0.78 -1.88 -1.29
Na 0.10 0.18 0.03
O 2.08 0.53 0.92
H 2.00 0.58 1.87
Na 0.04 -3.41 0.73
O -1.01 -1.74 -0.36
H -1.90 2.29 -0.73
Na -0.55 3.53 0.71

Heated to 2200 K, 1.5 ps at each temperature: Na4H4O4, Na3H3O3 and Na2H2O2